**Conformers (calculated, isolated molecules, atoms numbered as in the SMILES, hydrogens last, ±0.1 kcal/mol)**

**NC(=O)[C@H]1CC[C@H](S)C[C@H]1O**

| conformer | shape | relative energy (kcal/mol) |
| --- | --- | --- |
| 1 | H12-N1-C2-O3 -180°; N1-C2-C4-C5 89°; C6-C7-S8-H20 177°; C9-C10-O11-H24 172°; C2 on C4 equatorial; S8 on C7 equatorial; O11 on C10 axial; hydrogen bond O11-H···O3 1.92 Å | 0.00 |
| 2 | H12-N1-C2-O3 -169°; N1-C2-C4-C5 -102°; C6-C7-S8-H20 -62°; C9-C10-O11-H24 -58°; C2 on C4 equatorial; S8 on C7 equatorial; O11 on C10 axial; hydrogen bond N1-H···O11 1.99 Å | 2.25 |
| 3 | H12-N1-C2-O3 -7°; N1-C2-C4-C5 -102°; C6-C7-S8-H20 59°; C9-C10-O11-H24 -57°; C2 on C4 equatorial; S8 on C7 equatorial; O11 on C10 axial; hydrogen bond N1-H···O11 1.99 Å | 2.63 |
| 4 | H12-N1-C2-O3 -172°; N1-C2-C4-C5 53°; C6-C7-S8-H20 60°; C9-C10-O11-H24 66°; C2 on C4 axial; S8 on C7 axial; O11 on C10 equatorial; hydrogen bond O11-H···O3 2.00 Å | 2.68 |

**NC(=O)[C@H]1CC[C@@H](S)C[C@@H]1O**

| conformer | shape | relative energy (kcal/mol) |
| --- | --- | --- |
| 1 | H12-N1-C2-O3 -176°; N1-C2-C4-C5 58°; C6-C7-S8-H20 -66°; C9-C10-O11-H24 174°; C2 on C4 equatorial; S8 on C7 axial; O11 on C10 equatorial; hydrogen bond O11-H···O3 2.06 Å | 0.00 |
| 2 | H12-N1-C2-O3 -4°; N1-C2-C4-C5 58°; C6-C7-S8-H20 -180°; C9-C10-O11-H24 173°; C2 on C4 equatorial; S8 on C7 axial; O11 on C10 equatorial; hydrogen bond O11-H···O3 2.06 Å | 0.13 |
| 3 | H12-N1-C2-O3 -4°; N1-C2-C4-C5 61°; C6-C7-S8-H20 68°; C9-C10-O11-H24 172°; C2 on C4 equatorial; S8 on C7 axial; O11 on C10 equatorial; hydrogen bond O11-H···O3 2.10 Å | 0.18 |
| 4 | H12-N1-C2-O3 -160°; N1-C2-C4-C5 171°; C6-C7-S8-H20 57°; C9-C10-O11-H24 58°; C2 on C4 equatorial; S8 on C7 axial; O11 on C10 equatorial; hydrogen bond N1-H···O11 2.06 Å | 1.30 |
| 5 | H12-N1-C2-O3 -7°; N1-C2-C4-C5 63°; C6-C7-S8-H20 65°; C9-C10-O11-H24 59°; C2 on C4 axial; S8 on C7 equatorial; O11 on C10 axial | 1.99 |

**NC(=O)[C@H]1CC[C@H](c2ccccc2)C[C@H]1S**

| conformer | shape | relative energy (kcal/mol) |
| --- | --- | --- |
| 1 | H17-N1-C2-O3 168°; N1-C2-C4-C5 12°; C6-C7-C8-C9 115°; C14-C15-S16-H33 -161°; C2 on C4 equatorial; C8 on C7 equatorial; S16 on C15 axial | 0.00 |
| 2 | H17-N1-C2-O3 9°; N1-C2-C4-C5 170°; C6-C7-C8-C9 122°; C14-C15-S16-H33 178°; C2 on C4 equatorial; C8 on C7 equatorial; S16 on C15 axial | 1.71 |
| 3 | H17-N1-C2-O3 11°; N1-C2-C4-C5 -54°; C6-C7-C8-C9 122°; C14-C15-S16-H33 49°; C2 on C4 equatorial; C8 on C7 equatorial; S16 on C15 axial | 2.13 |

**NC(=O)[C@H]1CC[C@@H](c2ccccc2)C[C@H]1S**

| conformer | shape | relative energy (kcal/mol) |
| --- | --- | --- |
| 1 | H17-N1-C2-O3 -167°; N1-C2-C4-C5 100°; C6-C7-C8-C9 64°; C14-C15-S16-H33 57°; C2 on C4 axial; C8 on C7 equatorial; S16 on C15 equatorial | 0.00 |
| 2 | H17-N1-C2-O3 -163°; N1-C2-C4-C5 116°; C6-C7-C8-C9 -116°; C14-C15-S16-H33 -165°; C2 on C4 axial; C8 on C7 equatorial; S16 on C15 equatorial | 1.64 |
| 3 | H17-N1-C2-O3 -11°; N1-C2-C4-C5 130°; C6-C7-C8-C9 -120°; C14-C15-S16-H33 -65°; C2 on C4 axial; C8 on C7 equatorial; S16 on C15 equatorial | 1.66 |
| 4 | H17-N1-C2-O3 -1°; N1-C2-C4-C5 -165°; C6-C7-C8-C9 -122°; C14-C15-S16-H33 -177°; C2 on C4 axial; C8 on C7 equatorial; S16 on C15 equatorial | 1.75 |
| 5 | H17-N1-C2-O3 9°; N1-C2-C4-C5 -140°; C6-C7-C8-C9 -118°; C14-C15-S16-H33 -46°; C2 on C4 axial; C8 on C7 equatorial; S16 on C15 equatorial | 2.37 |

**NC(=O)[C@H]1CC[C@@H](c2ccccc2)C[C@@H]1S**

| conformer | shape | relative energy (kcal/mol) |
| --- | --- | --- |
| 1 | H17-N1-C2-O3 -170°; N1-C2-C4-C5 63°; C6-C7-C8-C9 -118°; C14-C15-S16-H33 -57°; C2 on C4 axial; C8 on C7 equatorial; S16 on C15 axial | 0.00 |
| 2 | H17-N1-C2-O3 -173°; N1-C2-C4-C5 61°; C6-C7-C8-C9 63°; C14-C15-S16-H33 169°; C2 on C4 axial; C8 on C7 equatorial; S16 on C15 axial | 0.08 |
| 3 | H17-N1-C2-O3 167°; N1-C2-C4-C5 165°; C6-C7-C8-C9 -122°; C14-C15-S16-H33 169°; C2 on C4 axial; C8 on C7 equatorial; S16 on C15 axial | 0.98 |
| 4 | H17-N1-C2-O3 -167°; N1-C2-C4-C5 165°; C6-C7-C8-C9 47°; C14-C15-S16-H33 -59° | 3.54 |
| 5 | H17-N1-C2-O3 -164°; N1-C2-C4-C5 162°; C6-C7-C8-C9 -118°; C14-C15-S16-H33 -60° | 3.62 |

**N[C@H]1CC[C@H](C(F)(F)F)[C@@H](N)C1**

| conformer | shape | relative energy (kcal/mol) |
| --- | --- | --- |
| 1 | H13-N1-C2-C3 62°; C4-C5-C6-F7 -65°; C5-C10-N11-H22 173°; N1 on C2 equatorial; C6 on C5 equatorial; N11 on C10 equatorial | 0.00 |
| 2 | H13-N1-C2-C3 -60°; C4-C5-C6-F7 50°; C5-C10-N11-H22 -59°; N1 on C2 equatorial; C6 on C5 equatorial; N11 on C10 equatorial | 0.77 |
| 3 | H13-N1-C2-C3 179°; C4-C5-C6-F7 163°; C5-C10-N11-H22 62°; N1 on C2 equatorial; C6 on C5 equatorial; N11 on C10 equatorial | 1.90 |
| 4 | H13-N1-C2-C3 176°; C4-C5-C6-F7 63°; C5-C10-N11-H22 -64° | 3.65 |
| 5 | H13-N1-C2-C3 69°; C4-C5-C6-F7 -58°; C5-C10-N11-H22 177° | 4.08 |